**Calculated effects of one substituent (isolated molecules, 298.15 K, from a machine-learned potential, ±0.02 eV)**

Bond dissociation enthalpy:

substituent: molecule; product; bond dissociation enthalpy (eV)
- isopropyl: CC(C)NC(CN)C(=O)O; CC(C)N[C](CN)C(=O)O + [H]; 3.582
- methoxymethyl: COCNC(CN)C(=O)O; COCN[C](CN)C(=O)O + [H]; 3.505
- cyanomethyl: N#CCNC(CN)C(=O)O; N#CCN[C](CN)C(=O)O + [H]; 3.525
- tert-butyl: CC(C)(C)NC(CN)C(=O)O; CC(C)(C)N[C](CN)C(=O)O + [H]; 3.720
- H: NCC(N)C(=O)O; NC[C](N)C(=O)O + [H]; 3.476
- cyano: N#CNC(CN)C(=O)O; N#CN[C](CN)C(=O)O + [H]; 3.710

- methoxycarbonyl: COC(=O)C(C)(C)CC(C)C; COC(=O)[C](C)CC(C)C + [CH3]; 3.423
- nitro: CC(C)CC(C)(C)[N+](=O)[O-]; C[C](CC(C)C)[N+](=O)[O-] + [CH3]; 3.587
- methyl: CC(C)CC(C)(C)C; C[C](C)CC(C)C + [CH3]; 3.662
- hydroxy: CC(C)CC(C)(C)O; C[C](O)CC(C)C + [CH3]; 3.649
- fluoro: CC(C)CC(C)(C)F; C[C](F)CC(C)C + [CH3]; 3.872
- benzyl: CC(C)CC(C)(C)Cc1ccccc1; C[C](Cc1ccccc1)CC(C)C + [CH3]; 3.659
- tert-butyl: CC(C)CC(C)(C)C(C)(C)C; C[C](CC(C)C)C(C)(C)C + [CH3]; 3.501
- phenyl: CC(C)CC(C)(C)c1ccccc1; C[C](CC(C)C)c1ccccc1 + [CH3]; 3.190
- cyclopropyl: CC(C)CC(C)(C)C1CC1; C[C](CC(C)C)C1CC1 + [CH3]; 3.534
- isopropyl: CC(C)CC(C)(C)C(C)C; C[C](CC(C)C)C(C)C + [CH3]; 3.576
- dimethylamino: CC(C)CC(C)(C)N(C)C; C[C](CC(C)C)N(C)C + [CH3]; 3.403
- H: CC(C)CC(C)C; [CH3] + C[CH]CC(C)C; 3.801
- methylthio: CSC(C)(C)CC(C)C; CS[C](C)CC(C)C + [CH3]; 3.464
- carboxy: CC(C)CC(C)(C)C(=O)O; C[C](CC(C)C)C(=O)O + [CH3]; 3.398
- aminomethyl: CC(C)CC(C)(C)CN; C[C](CN)CC(C)C + [CH3]; 3.660
- ethynyl: C#CC(C)(C)CC(C)C; C#C[C](C)CC(C)C + [CH3]; 3.230
- acetoxy: CC(=O)OC(C)(C)CC(C)C; C[C](CC(C)C)OC(C)=O + [CH3]; 3.767
- cyano: CC(C)CC(C)(C)C#N; C[C](C#N)CC(C)C + [CH3]; 3.389
- acetyl: CC(=O)C(C)(C)CC(C)C; C[C](CC(C)C)C(C)=O + [CH3]; 3.294
- acetamido: CC(=O)NC(C)(C)CC(C)C; C[C](CC(C)C)NC(C)=O + [CH3]; 3.573
- amino: CC(C)CC(C)(C)N; C[C](N)CC(C)C + [CH3]; 3.467
- ethyl: CCC(C)(C)CC(C)C; CC[C](C)CC(C)C + [CH3]; 3.641
- chloro: CC(C)CC(C)(C)Cl; C[C](Cl)CC(C)C + [CH3]; 3.691
- methoxy: COC(C)(C)CC(C)C; CO[C](C)CC(C)C + [CH3]; 3.623
- methylsulfonyl: CC(C)CC(C)(C)S(C)(=O)=O; C[C](CC(C)C)S(C)(=O)=O + [CH3]; 3.625
- bromo: CC(C)CC(C)(C)Br; C[C](Br)CC(C)C + [CH3]; 3.691
- mercapto: CC(C)CC(C)(C)S; C[C](S)CC(C)C + [CH3]; 3.501
- formyl: CC(C)CC(C)(C)C=O; C[C](C=O)CC(C)C + [CH3]; 3.255
- trifluoromethyl: CC(C)CC(C)(C)C(F)(F)F; C[C](CC(C)C)C(F)(F)F + [CH3]; 3.714
- hydroxymethyl: CC(C)CC(C)(C)CO; C[C](CO)CC(C)C + [CH3]; 3.662
- carbamoyl: CC(C)CC(C)(C)C(N)=O; C[C](CC(C)C)C(N)=O + [CH3]; 3.441
- vinyl: C=CC(C)(C)CC(C)C; C=C[C](C)CC(C)C + [CH3]; 3.057

Proton affinity:

substituent: molecule; product; proton affinity (eV)
- methoxy: COC(=O)c1cnc(OC)cn1; COC(=O)c1c[nH+]c(OC)cn1; 9.123
- H: COC(=O)c1cnccn1; COC(=O)c1c[nH+]ccn1; 9.073
- ethynyl: C#Cc1cnc(C(=O)OC)cn1; C#Cc1cnc(C(=O)OC)c[nH+]1; 9.139
- hydroxymethyl: COC(=O)c1cnc(CO)cn1; COC(=O)c1c[nH+]c(CO)cn1; 9.380
- trifluoromethyl: COC(=O)c1cnc(C(F)(F)F)cn1; COC(=O)c1c[nH+]c(C(F)(F)F)cn1; 8.707
- fluoro: COC(=O)c1cnc(F)cn1; COC(=O)c1c[nH+]c(F)cn1; 8.598
- nitro: COC(=O)c1cnc([N+](=O)[O-])cn1; COC(=O)c1c[nH+]c([N+](=O)[O-])cn1; 8.541
- bromo: COC(=O)c1cnc(Br)cn1; COC(=O)c1c[nH+]c(Br)cn1; 8.879
- dimethylamino: COC(=O)c1cnc(N(C)C)cn1; COC(=O)c1c[nH+]c(N(C)C)cn1; 9.596
- amino: COC(=O)c1cnc(N)cn1; COC(=O)c1c[nH+]c(N)cn1; 9.284
- aminomethyl: COC(=O)c1cnc(CN)cn1; COC(=O)c1c[nH+]c(CN)cn1; 9.634
- tert-butyl: COC(=O)c1cnc(C(C)(C)C)cn1; COC(=O)c1c[nH+]c(C(C)(C)C)cn1; 9.437
- carboxy: COC(=O)c1cnc(C(=O)O)cn1; COC(=O)c1c[nH+]c(C(=O)O)cn1; 9.016
- hydroxy: COC(=O)c1cnc(O)cn1; COC(=O)c1c[nH+]c(O)cn1; 8.913
- phenyl: COC(=O)c1cnc(-c2ccccc2)cn1; COC(=O)c1c[nH+]c(-c2ccccc2)cn1; 9.416
- ethyl: CCc1cnc(C(=O)OC)cn1; CCc1cnc(C(=O)OC)c[nH+]1; 9.340
- chloro: COC(=O)c1cnc(Cl)cn1; COC(=O)c1c[nH+]c(Cl)cn1; 8.826
- cyclopropyl: COC(=O)c1cnc(C2CC2)cn1; COC(=O)c1c[nH+]c(C2CC2)cn1; 9.306
- carbamoyl: COC(=O)c1cnc(C(N)=O)cn1; COC(=O)c1c[nH+]c(C(N)=O)cn1; 9.067
- mercapto: COC(=O)c1cnc(S)cn1; COC(=O)c1c[nH+]c(S)cn1; 9.035
- methylthio: COC(=O)c1cnc(SC)cn1; COC(=O)c1c[nH+]c(SC)cn1; 9.201
- isopropyl: COC(=O)c1cnc(C(C)C)cn1; COC(=O)c1c[nH+]c(C(C)C)cn1; 9.356
- formyl: COC(=O)c1cnc(C=O)cn1; COC(=O)c1c[nH+]c(C=O)cn1; 8.949
- cyano: COC(=O)c1cnc(C#N)cn1; COC(=O)c1c[nH+]c(C#N)cn1; 8.531
- benzyl: COC(=O)c1cnc(Cc2ccccc2)cn1; COC(=O)c1c[nH+]c(Cc2ccccc2)cn1; 9.549
- vinyl: C=Cc1cnc(C(=O)OC)cn1; C=Cc1cnc(C(=O)OC)c[nH+]1; 9.240
- acetyl: COC(=O)c1cnc(C(C)=O)cn1; COC(=O)c1c[nH+]c(C(C)=O)cn1; 9.146
- acetamido: COC(=O)c1cnc(NC(C)=O)cn1; COC(=O)c1c[nH+]c(NC(C)=O)cn1; 9.479
- methylsulfonyl: COC(=O)c1cnc(S(C)(=O)=O)cn1; COC(=O)c1c[nH+]c(S(C)(=O)=O)cn1; 8.866
- acetoxy: COC(=O)c1cnc(OC(C)=O)cn1; COC(=O)c1c[nH+]c(OC(C)=O)cn1; 9.259